# Conformers of C=C/C(=N\[C@@H]1C[C@@H](NC(C)=O)CCCN1)c1nncs1 (computed, isolated molecules, atoms numbered as in the SMILES, hydrogens last, ±0.4 kJ/mol)

{"conformer": "1", "shape": "C1-C2-C3-N4 178°; C3-N4-C5-C6 -86°; C6-C7-N8-C9 -137°; C7-N8-C9-C10 -174°; C2-C3-C16-N17 -1°; hydrogen bond N8-H···N15 2.27 Å", "relative_energy_kj_per_mol": 0.00}
{"conformer": "2", "shape": "C1-C2-C3-N4 43°; C3-N4-C5-C6 -105°; C6-C7-N8-C9 -159°; C7-N8-C9-C10 -179°; C2-C3-C16-N17 0°", "relative_energy_kj_per_mol": 20.22}
{"conformer": "3", "shape": "C1-C2-C3-N4 -69°; C3-N4-C5-C6 -78°; C6-C7-N8-C9 -73°; C7-N8-C9-C10 177°; C2-C3-C16-N17 -4°", "relative_energy_kj_per_mol": 26.33}
{"conformer": "4", "shape": "C1-C2-C3-N4 173°; C3-N4-C5-C6 -80°; C6-C7-N8-C9 -75°; C7-N8-C9-C10 -180°; C2-C3-C16-N17 -3°", "relative_energy_kj_per_mol": 26.70}
{"conformer": "5", "shape": "C1-C2-C3-N4 -163°; C3-N4-C5-C6 66°; C6-C7-N8-C9 -154°; C7-N8-C9-C10 -179°; C2-C3-C16-N17 8°", "relative_energy_kj_per_mol": 33.15}